Computed conformers (isolated molecules, atoms numbered as in the SMILES, hydrogens last, ±0.004 eV):

**O=C(O)[C@@H](NC(F)F)c1ccccc1**

conformer	shape	ΔE (eV)
1	O1-C2-O3-H15 0°; O1-C2-C4-N5 5°; C2-C4-N5-C6 -160°; C4-N5-C6-F7 65°; C2-C4-C9-C10 102°	0.000
2	O1-C2-O3-H15 -1°; O1-C2-C4-N5 -29°; C2-C4-N5-C6 -85°; C4-N5-C6-F7 -70°; C2-C4-C9-C10 130°	0.026
3	O1-C2-O3-H15 -1°; O1-C2-C4-N5 141°; C2-C4-N5-C6 -77°; C4-N5-C6-F7 65°; C2-C4-C9-C10 50°	0.077
4	O1-C2-O3-H15 0°; O1-C2-C4-N5 -146°; C2-C4-N5-C6 -171°; C4-N5-C6-F7 180°; C2-C4-C9-C10 106°	0.091
5	O1-C2-O3-H15 -2°; O1-C2-C4-N5 -20°; C2-C4-N5-C6 -62°; C4-N5-C6-F7 177°; C2-C4-C9-C10 134°	0.101

**O=C(O)[C@@H](NC1CC1)C(F)(F)F**

conformer	shape	ΔE (eV)
1	O1-C2-O3-H13 -3°; O1-C2-C4-N5 -28°; C2-C4-N5-C6 -71°; C4-N5-C6-C7 -84°; C2-C4-C9-F10 171°	0.000
2	O1-C2-O3-H13 178°; O1-C2-C4-N5 -167°; C2-C4-N5-C6 -145°; C4-N5-C6-C7 150°; C2-C4-C9-F10 -59°; hydrogen bond O3-H···N5 1.90 Å	0.053
3	O1-C2-O3-H13 0°; O1-C2-C4-N5 123°; C2-C4-N5-C6 -165°; C4-N5-C6-C7 148°; C2-C4-C9-F10 43°	0.068
4	O1-C2-O3-H13 -176°; O1-C2-C4-N5 158°; C2-C4-N5-C6 -94°; C4-N5-C6-C7 155°; C2-C4-C9-F10 -180°; hydrogen bond O3-H···N5 1.96 Å	0.071
5	O1-C2-O3-H13 174°; O1-C2-C4-N5 -152°; C2-C4-N5-C6 84°; C4-N5-C6-C7 -82°; C2-C4-C9-F10 69°; hydrogen bond O3-H···N5 2.00 Å	0.111

**O=C(O)[C@@H](NC1CC1)[C@@H]1CO1**

conformer	shape	ΔE (eV)
1	O1-C2-O3-H12 -177°; O1-C2-C4-N5 164°; C2-C4-N5-C6 -94°; C4-N5-C6-C7 156°; C2-C4-C9-C10 -85°; hydrogen bond O3-H···N5 1.93 Å; hydrogen bond N5-H···O11 2.19 Å	0.000
2	O1-C2-O3-H12 -178°; O1-C2-C4-N5 13°; C2-C4-N5-C6 -149°; C4-N5-C6-C7 -90°; C2-C4-C9-C10 133°; hydrogen bond O3-H···O11 1.89 Å; hydrogen bond N5-H···O1 2.18 Å	0.047
3	O1-C2-O3-H12 179°; O1-C2-C4-N5 -168°; C2-C4-N5-C6 -145°; C4-N5-C6-C7 85°; C2-C4-C9-C10 -89°; hydrogen bond O3-H···N5 1.91 Å	0.059
4	O1-C2-O3-H12 -2°; O1-C2-C4-N5 -44°; C2-C4-N5-C6 176°; C4-N5-C6-C7 83°; C2-C4-C9-C10 144°	0.113
5	O1-C2-O3-H12 -178°; O1-C2-C4-N5 8°; C2-C4-N5-C6 68°; C4-N5-C6-C7 164°; C2-C4-C9-C10 134°; hydrogen bond O3-H···O11 1.90 Å	0.124

**O=C(O)[C@@H](NC1CC1)[C@H]1CO1**

conformer	shape	ΔE (eV)
1	O1-C2-O3-H12 179°; O1-C2-C4-N5 -175°; C2-C4-N5-C6 -130°; C4-N5-C6-C7 153°; C2-C4-C9-C10 -163°; hydrogen bond O3-H···N5 1.89 Å; hydrogen bond N5-H···O11 2.21 Å	0.000
2	O1-C2-O3-H12 -176°; O1-C2-C4-N5 160°; C2-C4-N5-C6 -92°; C4-N5-C6-C7 157°; C2-C4-C9-C10 96°; hydrogen bond O3-H···N5 1.95 Å	0.025
3	O1-C2-O3-H12 177°; O1-C2-C4-N5 -164°; C2-C4-N5-C6 -151°; C4-N5-C6-C7 155°; C2-C4-C9-C10 92°; hydrogen bond O3-H···N5 1.92 Å	0.039
4	O1-C2-O3-H12 -173°; O1-C2-C4-N5 16°; C2-C4-N5-C6 65°; C4-N5-C6-C7 164°; C2-C4-C9-C10 -29°; hydrogen bond O3-H···O11 1.77 Å	0.068
5	O1-C2-O3-H12 1°; O1-C2-C4-N5 14°; C2-C4-N5-C6 -156°; C4-N5-C6-C7 -93°; C2-C4-C9-C10 84°	0.087

**O=C(O)[C@@H](NC1CC1)c1ccco1**

conformer	shape	ΔE (eV)
1	O1-C2-O3-H14 -177°; O1-C2-C4-N5 162°; C2-C4-N5-C6 -95°; C4-N5-C6-C7 85°; C2-C4-C9-C10 11°; hydrogen bond O3-H···N5 1.93 Å	0.000
2	O1-C2-O3-H14 178°; O1-C2-C4-N5 -163°; C2-C4-N5-C6 -159°; C4-N5-C6-C7 86°; C2-C4-C9-C10 113°; hydrogen bond O3-H···N5 1.92 Å	0.004
3	O1-C2-O3-H14 -2°; O1-C2-C4-N5 -31°; C2-C4-N5-C6 -63°; C4-N5-C6-C7 -152°; C2-C4-C9-C10 -34°	0.020
4	O1-C2-O3-H14 -2°; O1-C2-C4-N5 -17°; C2-C4-N5-C6 -65°; C4-N5-C6-C7 -84°; C2-C4-C9-C10 120°	0.022
5	O1-C2-O3-H14 -180°; O1-C2-C4-N5 165°; C2-C4-N5-C6 -91°; C4-N5-C6-C7 -143°; C2-C4-C9-C10 10°; hydrogen bond O3-H···N5 1.91 Å	0.050

**O=C(O)[C@@H](N[C@@H]1CO1)Oc1ccccc1**

conformer	shape	ΔE (eV)
1	O1-C2-O3-H16 -2°; O1-C2-C4-N5 -29°; C2-C4-N5-C6 173°; C4-N5-C6-C7 147°; C2-C4-O9-C10 125°	0.000
2	O1-C2-O3-H16 -1°; O1-C2-C4-N5 -27°; C2-C4-N5-C6 -92°; C4-N5-C6-C7 139°; C2-C4-O9-C10 163°	0.004
3	O1-C2-O3-H16 -175°; O1-C2-C4-N5 25°; C2-C4-N5-C6 -155°; C4-N5-C6-C7 141°; C2-C4-O9-C10 -71°	0.015
4	O1-C2-O3-H16 -175°; O1-C2-C4-N5 24°; C2-C4-N5-C6 -154°; C4-N5-C6-C7 141°; C2-C4-O9-C10 -68°	0.016
5	O1-C2-O3-H16 -1°; O1-C2-C4-N5 128°; C2-C4-N5-C6 -75°; C4-N5-C6-C7 144°; C2-C4-O9-C10 157°	0.036